## Conformers of FC[N@@]1C[C@@H]1c1ccncc1 (computed, gas phase, atoms numbered as in the SMILES, hydrogens last, from a machine-learned potential, ±0.1 kcal/mol)

{"conformer": "1", "shape": "F1-C2-N3-C4 -35°; C4-C5-C6-C7 126°", "delta_e_kcal_per_mol": 0.00}
{"conformer": "2", "shape": "F1-C2-N3-C4 -156°; C4-C5-C6-C7 124°", "delta_e_kcal_per_mol": 2.83}